Calculated proton affinities (gas phase, 298.15 K, ±2 kJ/mol)

**O=C1OCC1B(O)O**

{"ion_formed": "OB(O)C1COC1=[OH+]", "atom": "O", "proton_affinity_kj_per_mol": 813.6}
{"ion_formed": "O=C1OCC1B(O)[OH2+]", "atom": "O", "proton_affinity_kj_per_mol": 707.6}

**Oc1cc(Cc2ccccc2)on1**

{"ion_formed": "Oc1cc(Cc2ccccc2)o[nH+]1", "atom": "N", "proton_affinity_kj_per_mol": 890.5}
{"ion_formed": "[OH2+]c1cc(Cc2ccccc2)on1", "atom": "O", "proton_affinity_kj_per_mol": 702.4}

**COCC(O)CN**

{"ion_formed": "COCC(O)C[NH3+]", "atom": "N", "proton_affinity_kj_per_mol": 962.7}

**CC(=O)NCC(O)Cc1ccccc1**

{"ion_formed": "CC(=[OH+])NCC(O)Cc1ccccc1", "atom": "O", "proton_affinity_kj_per_mol": 936.7}

**CC(C)(C)C1COC(N)C1**

{"ion_formed": "CC(C)(C)C1COC([NH3+])C1", "atom": "N", "proton_affinity_kj_per_mol": 921.2}

**C#CCC(O)(O)Cc1ccco1**

{"ion_formed": "C#CCC(O)([OH2+])Cc1ccco1", "atom": "O", "proton_affinity_kj_per_mol": 840.8}